Dissociation curves (calculated, isolated molecules, molecules kept rigid in the shapes that they have in contact, zero with the same shapes far apart, machine-learned potential, ±0.1 kcal/mol)

Cl[C@@H]1COCO1 and tetrahydrofuran, C1CCOC1, Cl···C

| distance (Å) | interaction energy (kcal/mol) |
| --- | --- |
| 3.19 | -3.3 |
| 3.39 | -5.5 |
| 3.59 | -6.0 |
| 3.79 | -5.7 |
| 3.99 | -5.1 |
| 4.29 | -4.0 |
| 4.59 | -3.1 |
| 5.09 | -2.0 |
| 5.59 | -1.3 |
| 6.59 | -0.6 |
| 7.59 | -0.3 |
| 9.59 | -0.1 |

hydrogen chloride, Cl and benzene, c1ccccc1, Cl···C

| distance (Å) | interaction energy (kcal/mol) |
| --- | --- |
| 3.42 | -2.2 |
| 3.62 | -3.6 |
| 3.82 | -3.9 |
| 4.02 | -3.7 |
| 4.22 | -3.3 |
| 4.52 | -2.7 |
| 4.82 | -2.1 |
| 5.32 | -1.4 |
| 5.82 | -0.9 |
| 6.82 | -0.4 |
| 7.82 | -0.2 |
| 9.82 | -0.1 |